Bond lengths and angles (computed, gas phase, atoms numbered as in the SMILES, hydrogens last)

**C#CCOCOCBr**

{"bond": "C1#C2", "length_angstrom": 1.205}
{"bond": "C2-C3", "length_angstrom": 1.466}
{"bond": "C3-O4", "length_angstrom": 1.420}
{"bond": "O4-C5", "length_angstrom": 1.393}
{"bond": "C5-O6", "length_angstrom": 1.409}
{"bond": "O6-C7", "length_angstrom": 1.378}
{"bond": "C7-Br8", "length_angstrom": 1.974}

{"angle": "C1-C2-C3", "value_degrees": 178.4}
{"angle": "C2-C3-O4", "value_degrees": 113.0}
{"angle": "C3-O4-C5", "value_degrees": 113.9}
{"angle": "O4-C5-O6", "value_degrees": 113.3}
{"angle": "C5-O6-C7", "value_degrees": 114.2}
{"angle": "O6-C7-Br8", "value_degrees": 112.3}

**C#CCOCOCC(=O)OC**

{"bond": "C1#C2", "length_angstrom": 1.205}
{"bond": "C2-C3", "length_angstrom": 1.466}
{"bond": "C3-O4", "length_angstrom": 1.420}
{"bond": "O4-C5", "length_angstrom": 1.401}
{"bond": "C5-O6", "length_angstrom": 1.403}
{"bond": "O6-C7", "length_angstrom": 1.405}
{"bond": "C7-C8", "length_angstrom": 1.518}
{"bond": "C8=O9", "length_angstrom": 1.204}
{"bond": "C8-O10", "length_angstrom": 1.335}
{"bond": "O10-C11", "length_angstrom": 1.434}

{"angle": "C1-C2-C3", "value_degrees": 179.5}
{"angle": "C2-C3-O4", "value_degrees": 112.6}
{"angle": "C3-O4-C5", "value_degrees": 113.2}
{"angle": "O4-C5-O6", "value_degrees": 112.5}
{"angle": "C5-O6-C7", "value_degrees": 113.4}
{"angle": "O6-C7-C8", "value_degrees": 115.6}
{"angle": "C7-C8-O9", "value_degrees": 122.0}
{"angle": "C7-C8-O10", "value_degrees": 113.7}
{"angle": "O9-C8-O10", "value_degrees": 124.3}
{"angle": "C8-O10-C11", "value_degrees": 114.1}

**C#CCOCOCC1CC1**

{"bond": "C1#C2", "length_angstrom": 1.205}
{"bond": "C2-C3", "length_angstrom": 1.467}
{"bond": "C3-O4", "length_angstrom": 1.419}
{"bond": "O4-C5", "length_angstrom": 1.406}
{"bond": "C5-O6", "length_angstrom": 1.392}
{"bond": "O6-C7", "length_angstrom": 1.424}
{"bond": "C7-C8", "length_angstrom": 1.500}
{"bond": "C8-C9", "length_angstrom": 1.501}
{"bond": "C9-C10", "length_angstrom": 1.503}
{"bond": "C10-C8", "length_angstrom": 1.503}

{"angle": "C1-C2-C3", "value_degrees": 179.3}
{"angle": "C2-C3-O4", "value_degrees": 112.7}
{"angle": "C3-O4-C5", "value_degrees": 112.9}
{"angle": "O4-C5-O6", "value_degrees": 113.6}
{"angle": "C5-O6-C7", "value_degrees": 114.3}
{"angle": "O6-C7-C8", "value_degrees": 113.9}
{"angle": "C7-C8-C9", "value_degrees": 118.1}
{"angle": "C7-C8-C10", "value_degrees": 117.7}
{"angle": "C9-C8-C10", "value_degrees": 60.1}
{"angle": "C8-C9-C10", "value_degrees": 60.0}
{"angle": "C9-C10-C8", "value_degrees": 59.9}

**C#CCOCOCCC#N**

{"bond": "C1#C2", "length_angstrom": 1.205}
{"bond": "C2-C3", "length_angstrom": 1.466}
{"bond": "C3-O4", "length_angstrom": 1.425}
{"bond": "O4-C5", "length_angstrom": 1.397}
{"bond": "C5-O6", "length_angstrom": 1.403}
{"bond": "O6-C7", "length_angstrom": 1.414}
{"bond": "C7-C8", "length_angstrom": 1.518}
{"bond": "C8-C9", "length_angstrom": 1.463}
{"bond": "C9#N10", "length_angstrom": 1.156}

{"angle": "C1-C2-C3", "value_degrees": 179.5}
{"angle": "C2-C3-O4", "value_degrees": 112.3}
{"angle": "C3-O4-C5", "value_degrees": 113.3}
{"angle": "O4-C5-O6", "value_degrees": 112.6}
{"angle": "C5-O6-C7", "value_degrees": 113.0}
{"angle": "O6-C7-C8", "value_degrees": 107.2}
{"angle": "C7-C8-C9", "value_degrees": 110.6}
{"angle": "C8-C9-N10", "value_degrees": 178.1}